Calculated reaction enthalpies from bond strengths (gas phase, 298.15 K, bond dissociation enthalpies in kcal/mol, ±0.6 kcal/mol):

CCC1NC1[Si](C)(C)C + CCl -> CC1NC1[Si](C)(C)C + CCCl; broken C-C in CCC1NC1[Si](C)(C)C 95.5, C-Cl in CCl 83.6; formed C-C in CC1NC1[Si](C)(C)C 96.2, C-Cl in CCCl 84.7; ΔH 179.1 - 180.9 = -1.8 kcal/mol

O=C=CC=Cc1ccc(F)cc1 + F -> Fc1ccc(F)cc1 + C=CC=C=O; broken C-C in O=C=CC=Cc1ccc(F)cc1 118.5, F-H in F 136.3; formed C-F in Fc1ccc(F)cc1 126.3, C-H in C=CC=C=O 112.3; ΔH 254.8 - 238.6 = 16.2 kcal/mol

c1ccc(CCOCc2ccccc2)cc1 + ClCl -> ClCCOCc1ccccc1 + Clc1ccccc1; broken C-C in c1ccc(CCOCc2ccccc2)cc1 105.0, Cl-Cl in ClCl 57.8; formed C-Cl in ClCCOCc1ccccc1 84.8, C-Cl in Clc1ccccc1 96.9; ΔH 162.8 - 181.7 = -18.9 kcal/mol

CC(=O)ON1CCN(S)CC1 + [H][H] -> ON1CCN(S)CC1 + CC=O; broken O-C in CC(=O)ON1CCN(S)CC1 65.3, H-H in [H][H] 104.1; formed O-H in ON1CCN(S)CC1 75.5, C-H in CC=O 89.1; ΔH 169.4 - 164.6 = 4.8 kcal/mol

O=CCC#CCCc1ccccc1 + ClCl -> O=CCC#CCC(Cl)c1ccccc1 + Cl; broken C-H in O=CCC#CCCc1ccccc1 90.0, Cl-Cl in ClCl 57.8; formed C-Cl in O=CCC#CCC(Cl)c1ccccc1 74.2, H-Cl in Cl 103.0; ΔH 147.8 - 177.2 = -29.4 kcal/mol